**Geometry (calculated, gas phase, Å, at the energy minimum)**

CC#C[C@H]1C(=O)OC[C@@H]1C(N)=O, C8H9NO3:

21
CC#C[C@H]1C(=O)OC[C@@H]1C(N)=O C8H9NO3
C -0.896 0.571 0.799
H -1.652 2.245 2.000
C 1.012 -0.206 -0.667
O -2.575 -0.697 1.940
C -0.866 1.498 2.004
C 1.319 -0.556 -1.780
H -2.333 -2.359 0.088
O 2.387 1.856 0.942
C 1.270 1.495 1.152
H -1.067 -1.486 -0.719
C 1.737 -0.954 -3.121
H -1.199 1.124 -0.092
H -0.905 0.937 2.935
O 0.395 2.188 1.912
H 2.069 -1.991 -3.129
C -1.829 -0.608 0.983
H 2.561 -0.329 -3.457
H 0.918 -0.850 -3.829
H 0.842 -0.561 1.392
N -1.778 -1.529 -0.010
C 0.589 0.213 0.658

Rotational constants (GHz): 1.059, 0.810, 0.478

c1coc([C@@H]2C=C[C@H](C3CC3)C=C2)c1, C13H14O:

28
c1coc([C@@H]2C=C[C@H](C3CC3)C=C2)c1 C13H14O
C 1.712 -0.205 0.395
C 1.161 -1.016 -0.739
C 2.384 -0.652 2.870
H -0.108 2.662 -0.370
O -2.353 0.199 -0.373
C 1.166 1.191 0.406
H -2.666 1.695 -3.257
H -5.040 1.054 -2.025
H -4.276 -0.152 0.302
H 2.803 -0.151 0.285
C -2.805 1.204 -2.310
C -1.816 0.776 -1.484
C 0.260 1.647 -0.457
H 1.529 1.844 1.191
H 0.400 -1.005 1.962
C 0.255 -0.569 -1.607
C 2.368 -1.988 2.174
H 1.520 -2.035 -0.822
C -4.042 0.870 -1.669
H 1.943 -2.828 2.700
C -3.705 0.267 -0.505
H 1.971 -0.592 3.865
C 1.449 -0.892 1.721
H -0.110 1.314 -2.524
H 3.234 -0.008 2.690
H 3.206 -2.227 1.535
H -0.115 -1.223 -2.387
C -0.324 0.819 -1.570

Rotational constants (GHz): 1.659, 0.372, 0.352

CO[C@H](CO)[C@]1([N+](=O)[O-])C[C@H](N)[C@H]2[C@H]1C[C@@H](N(C)C)O[C@]2(Br)OC, C14H26BrN3O6:

50
CO[C@H](CO)[C@]1([N+](=O)[O-])C[C@H](N)[C@H]2[C@H]1C[C@@H](N(C)C)O[C@]2(Br)OC C14H26BrN3O6
C 0.246 -0.336 0.290
O 1.004 1.193 -1.656
C 2.091 0.860 -0.878
H 0.468 0.062 3.489
C -1.495 -1.005 2.072
O -0.082 -3.211 2.501
Br 2.988 2.636 -0.535
N -0.919 0.500 -2.813
C 3.461 0.485 -2.788
C 0.248 0.017 -2.172
O -1.609 1.297 2.961
C 0.981 -0.338 2.617
H -1.507 2.043 -1.464
C -1.893 1.132 -1.938
C -0.619 1.335 -3.967
H 2.726 0.900 2.168
H 3.902 -0.386 -3.260
H -2.767 1.395 -2.530
H 1.221 2.666 1.215
O 2.988 0.040 -1.519
H -1.049 -1.350 -1.121
H -2.212 0.436 -1.165
O 1.221 -2.857 0.818
H 2.649 0.876 -3.398
H -3.674 -3.186 0.959
O -2.199 -1.820 1.144
C 1.702 0.763 1.814
C -2.179 0.362 2.081
H 0.633 -1.853 -1.180
H -3.894 -2.075 2.324
H -0.187 2.302 -3.688
N 0.917 2.003 1.918
H -1.536 1.508 -4.526
H 1.129 2.435 2.811
N 0.385 -2.495 1.631
C -0.027 -1.022 1.635
H 0.882 -0.430 -2.937
H -2.229 0.747 1.059
H -0.824 1.666 2.517
H 4.215 1.259 -2.652
C -3.163 -2.657 1.758
H -0.361 0.570 0.329
H 0.085 0.813 -4.615
H 1.703 -1.077 2.959
C -0.023 -0.998 -1.048
H -2.678 -3.375 2.422
H 2.346 -0.729 0.467
H -1.548 -1.434 3.074
C 1.691 0.141 0.415
H -3.207 0.191 2.403

Rotational constants (GHz): 0.295, 0.155, 0.140

CC(=O)COC(=O)/C=C\Br, C6H7BrO3:

17
CC(=O)COC(=O)/C=C\Br C6H7BrO3
H 2.034 -0.933 -0.882
C 2.415 1.882 -0.412
H 3.198 1.428 -1.020
C -1.042 -0.632 -0.027
O 1.162 0.886 1.363
C -1.934 -1.546 0.709
H -3.814 -2.121 1.446
O 0.199 -1.170 -0.093
H -1.464 -2.415 1.147
C 1.155 -0.319 -0.694
H 0.787 0.078 -1.640
H 1.799 2.494 -1.072
Br -4.311 -0.007 0.234
C -3.247 -1.396 0.884
O -1.329 0.427 -0.521
H 2.851 2.510 0.357
C 1.541 0.834 0.220

Rotational constants (GHz): 2.462, 0.371, 0.349